Conformers, computed (gas phase, atoms numbered as in the SMILES, hydrogens last, machine-learned potential, ±0.4 kJ/mol):

O=S(=O)(Nc1nnn[nH]1)[C@@H]1NCN[C@@]23SCC[C@H]2NC[C@@H]13

conformer,shape,ΔE (kJ/mol)
1,O1-S2-N4-C5 157°; S2-N4-C5-N6 177°; O1-S2-C10-N11 -58°; S2 on C10 axial; S15 on C14 axial; C18 on C14 equatorial; C20 on C21 axial,0.0
2,O1-S2-N4-C5 42°; S2-N4-C5-N6 140°; O1-S2-C10-N11 -174°; hydrogen bond N9-H···O1 2.22 Å,11.8
3,O1-S2-N4-C5 167°; S2-N4-C5-N6 159°; O1-S2-C10-N11 -58°; S2 on C10 axial; S15 on C14 axial; C18 on C14 equatorial; C20 on C21 axial; hydrogen bond N9-H···O3 2.27 Å,15.4
4,O1-S2-N4-C5 43°; S2-N4-C5-N6 137°; O1-S2-C10-N11 -175°; hydrogen bond N9-H···O1 2.24 Å,20.5
5,O1-S2-N4-C5 39°; S2-N4-C5-N6 148°; O1-S2-C10-N11 -64°; hydrogen bond N9-H···O1 2.20 Å,22.1

O=S(=O)(Nc1nnn[nH]1)[C@@H]1NCN[C@@]23SCC[C@H]2NC[C@H]13

conformer,shape,ΔE (kJ/mol)
1,O1-S2-N4-C5 -30°; S2-N4-C5-N6 136°; O1-S2-C10-N11 30°; hydrogen bond N9-H···N11 2.02 Å; hydrogen bond N11-H···O1 2.24 Å,0.0
2,O1-S2-N4-C5 -33°; S2-N4-C5-N6 -153°; O1-S2-C10-N11 -101°; S2 on C10 axial; S15 on C14 axial; C18 on C14 equatorial; C20 on C21 equatorial; hydrogen bond N9-H···O1 2.17 Å,3.7
3,O1-S2-N4-C5 20°; S2-N4-C5-N6 -134°; O1-S2-C10-N11 -50°; hydrogen bond N9-H···N11 2.17 Å,4.6
4,O1-S2-N4-C5 -42°; S2-N4-C5-N6 -144°; O1-S2-C10-N11 49°; hydrogen bond N9-H···O1 2.22 Å,8.6

O=S(=O)(Nc1nnn[nH]1)[C@@H]1NCN[C@]23SCC[C@@H]2NC[C@H]13

conformer,shape,ΔE (kJ/mol)
1,O1-S2-N4-C5 43°; S2-N4-C5-N6 143°; O1-S2-C10-N11 -177°; S2 on C10 equatorial; S15 on C14 axial; C18 on C14 equatorial; C20 on C21 axial; hydrogen bond N9-H···O1 2.21 Å,0.0
2,O1-S2-N4-C5 -24°; S2-N4-C5-N6 -156°; O1-S2-C10-N11 174°; S2 on C10 equatorial; S15 on C14 axial; C18 on C14 equatorial; C20 on C21 axial; hydrogen bond N9-H···O1 2.14 Å,5.4
3,O1-S2-N4-C5 42°; S2-N4-C5-N6 143°; O1-S2-C10-N11 -52°; S2 on C10 equatorial; S15 on C14 axial; C18 on C14 equatorial; C20 on C21 axial; hydrogen bond N9-H···O1 2.25 Å,8.3
4,O1-S2-N4-C5 -178°; S2-N4-C5-N6 131°; O1-S2-C10-N11 66°; S2 on C10 equatorial; S15 on C14 axial; C18 on C14 equatorial; C20 on C21 axial,13.1
5,O1-S2-N4-C5 38°; S2-N4-C5-N6 144°; O1-S2-C10-N11 78°; S2 on C10 equatorial; S15 on C14 axial; C18 on C14 equatorial; C20 on C21 axial; hydrogen bond N9-H···O1 2.21 Å,15.6

O=S(=O)(Nc1nnn[nH]1)c1cc(/C=N/O)ccc1CCO

conformer,shape,ΔE (kJ/mol)
1,O1-S2-N4-C5 73°; S2-N4-C5-N6 150°; O1-S2-C10-C11 -165°; C11-C12-C13-N14 0°; C13-N14-O15-H26 -178°; hydrogen bond N9-H···O21 1.77 Å; hydrogen bond O21-H···O1 1.99 Å,0.0
2,O1-S2-N4-C5 -87°; S2-N4-C5-N6 155°; O1-S2-C10-C11 141°; C11-C12-C13-N14 -179°; C13-N14-O15-H26 -180°; hydrogen bond N4-H···O21 1.81 Å; hydrogen bond N9-H···O3 2.17 Å,2.7
3,O1-S2-N4-C5 40°; S2-N4-C5-N6 157°; O1-S2-C10-C11 9°; C11-C12-C13-N14 1°; C13-N14-O15-H26 180°; hydrogen bond N4-H···O21 1.82 Å; hydrogen bond N9-H···O1 2.16 Å,4.5
4,O1-S2-N4-C5 97°; S2-N4-C5-N6 -156°; O1-S2-C10-C11 -159°; C11-C12-C13-N14 -1°; C13-N14-O15-H26 180°; hydrogen bond N4-H···O21 1.95 Å; hydrogen bond N9-H···O3 2.12 Å,5.8
5,O1-S2-N4-C5 61°; S2-N4-C5-N6 143°; O1-S2-C10-C11 14°; C11-C12-C13-N14 -178°; C13-N14-O15-H26 -180°; hydrogen bond N4-H···O21 1.85 Å,14.0

O=S(=O)(Nc1nnnc2c1CCSC2)c1ncon1

conformer,shape,ΔE (kJ/mol)
1,O1-S2-N4-C5 50°; S2-N4-C5-N6 99°; O1-S2-C15-N16 -180°,0.0
2,O1-S2-N4-C5 50°; S2-N4-C5-N6 94°; O1-S2-C15-N16 -180°,0.5
3,O1-S2-N4-C5 52°; S2-N4-C5-N6 103°; O1-S2-C15-N16 179°,3.3
4,O1-S2-N4-C5 50°; S2-N4-C5-N6 105°; O1-S2-C15-N16 -179°,4.6
5,O1-S2-N4-C5 -171°; S2-N4-C5-N6 108°; O1-S2-C15-N16 -177°,6.0

O=S(=O)(Nc1nnno1)[C@@]1(/C=N/O)C[C@H]1S

conformer,shape,ΔE (kJ/mol)
1,O1-S2-N4-C5 -180°; S2-N4-C5-N6 147°; O1-S2-C10-C11 -169°; S2-C10-C11-N12 -117°; C11-N12-O13-H19 -177°,0.0
2,O1-S2-N4-C5 171°; S2-N4-C5-N6 16°; O1-S2-C10-C11 51°; S2-C10-C11-N12 140°; C11-N12-O13-H19 180°,7.3
3,O1-S2-N4-C5 37°; S2-N4-C5-N6 -160°; O1-S2-C10-C11 -162°; S2-C10-C11-N12 142°; C11-N12-O13-H19 179°,9.0
4,O1-S2-N4-C5 -174°; S2-N4-C5-N6 -162°; O1-S2-C10-C11 -172°; S2-C10-C11-N12 120°; C11-N12-O13-H19 179°,10.7